# Bond dissociation enthalpy by substituent (calculated, gas phase, 298.15 K, from a machine-learned potential, ±1.8 kJ/mol)

| substituent | molecule | product | bond dissociation enthalpy (kJ/mol) |
| --- | --- | --- | --- |
| H | CC(C)C(C)C=O | CC(C)C(C)[C]=O + [H] | 371.4 |
| chloro | CC(C)C(C=O)CCl | CC(C)C([C]=O)CCl + [H] | 370.0 |
| 4-aminophenyl | CC(C)C(C=O)Cc1ccc(N)cc1 | CC(C)C([C]=O)Cc1ccc(N)cc1 + [H] | 369.0 |
| mercapto | CC(C)C(C=O)CS | CC(C)C([C]=O)CS + [H] | 374.4 |
| 2-furyl | CC(C)C(C=O)Cc1ccco1 | CC(C)C([C]=O)Cc1ccco1 + [H] | 374.0 |
| dihydroxyboryl | CC(C)C(C=O)CB(O)O | CC(C)C([C]=O)CB(O)O + [H] | 381.1 |

| substituent | molecule | product | bond dissociation enthalpy (kJ/mol) |
| --- | --- | --- | --- |
| hydroxymethyl | CC(=O)CC(N)CCO | CC(=O)C[CH]N + [CH2]CO | 350.4 |
| H | CC(=O)CC(C)N | CC(=O)C[CH]N + [CH3] | 348.6 |
| benzyl | CC(=O)CC(N)CCc1ccccc1 | CC(=O)C[CH]N + [CH2]Cc1ccccc1 | 347.0 |
| methylthio | CSCC(N)CC(C)=O | [CH2]SC + CC(=O)C[CH]N | 319.0 |
| carboxy | CC(=O)CC(N)CC(=O)O | CC(=O)C[CH]N + [CH2]C(=O)O | 338.7 |
| cyclopropyl | CC(=O)CC(N)CC1CC1 | CC(=O)C[CH]N + [CH2]C1CC1 | 336.0 |
| methoxy | COCC(N)CC(C)=O | [CH2]OC + CC(=O)C[CH]N | 335.1 |
| amino | CC(=O)CC(N)CN | CC(=O)C[CH]N + [CH2]N | 318.8 |

| substituent | molecule | product | bond dissociation enthalpy (kJ/mol) |
| --- | --- | --- | --- |
| methyl | C=CCC(C)CC | C=CC[CH]C + [CH2]C | 365.2 |
| trifluoromethyl | C=CCC(C)CC(F)(F)F | C=CC[CH]C + [CH2]C(F)(F)F | 382.4 |
| hydroxy | C=CCC(C)CO | C=CC[CH]C + [CH2]O | 360.1 |
| phenyl | C=CCC(C)Cc1ccccc1 | C=CC[CH]C + [CH2]c1ccccc1 | 321.9 |
| acetamido | C=CCC(C)CNC(C)=O | C=CC[CH]C + [CH2]NC(C)=O | 347.0 |
| cyano | C=CCC(C)CC#N | C=CC[CH]C + [CH2]C#N | 350.4 |
| ethyl | C=CCC(C)CCC | C=CC[CH]C + [CH2]CC | 366.5 |
| amino | C=CCC(C)CN | C=CC[CH]C + [CH2]N | 340.1 |